## Reaction thermochemistry, computed (gas phase, 298.15 K, from a machine-learned potential, ±0.9 kcal/mol)

{"reaction": "CC(=O)C1C(=O)NC(=O)C1S + O (water) -> CC(O)(O)C1C(=O)NC(=O)C1S", "type": "hydration of the carbonyl group", "heat_of_reaction_kcal_per_mol": -9.4}
{"reaction": "CC(=O)C1C(=O)NC(=O)C1S + CO (methanol) -> COC(C)(O)C1C(=O)NC(=O)C1S", "type": "addition of methanol to the carbonyl group", "heat_of_reaction_kcal_per_mol": -9.7}
{"reaction": "CC(=O)C1C(=O)NC(=O)C1S + C (methane) -> CC1C(=O)NC(=O)C1S + CC=O (acetaldehyde)", "type": "exchange of groups with methane", "heat_of_reaction_kcal_per_mol": 8.1}
{"reaction": "CC(=O)C1C(=O)NC(=O)C1S + C#N (hydrogen cyanide) -> CC(O)(C#N)C1C(=O)NC(=O)C1S", "type": "addition of hydrogen cyanide to the carbonyl group", "heat_of_reaction_kcal_per_mol": -9.1}
{"reaction": "CC(=O)C1C(=O)NC(=O)C1S + CN (methylamine) -> CN=C(C)C1C(=O)NC(=O)C1S + O (water)", "type": "imine formation with methylamine", "heat_of_reaction_kcal_per_mol": -1.5}
{"reaction": "CC(=O)C1C(=O)NC(=O)C1S + ClCl (chlorine) -> CC(=O)C1(Cl)C(=O)NC(=O)C1S + Cl (hydrogen chloride)", "type": "chlorination of a saturated carbon", "heat_of_reaction_kcal_per_mol": -22.9}
{"reaction": "CC(=O)C1C(=O)NC(=O)C1S + [H][H] (hydrogen) -> CC(O)C1C(=O)NC(=O)C1S", "type": "hydrogenation of the C=O bond", "heat_of_reaction_kcal_per_mol": -16.6}
{"reaction": "CC(=O)C1C(=O)NC(=O)C1S + NO (hydroxylamine) -> CC(=NO)C1C(=O)NC(=O)C1S + O (water)", "type": "oxime formation", "heat_of_reaction_kcal_per_mol": -10.3}
{"reaction": "CC(=O)C1C(=O)NC(=O)C1c1ccc(Cl)cc1 + ClCl (chlorine) -> CC(=O)C1C(=O)NC(=O)C1c1ccc(Cl)cc1Cl + Cl (hydrogen chloride)", "type": "chlorination of the aromatic ring", "heat_of_reaction_kcal_per_mol": -29.7}
{"reaction": "CC(=O)C1C(=O)NC(=O)C1c1ccc(Cl)cc1 + ClCl (chlorine) -> CC(=O)C1C(=O)NC(=O)C1c1ccc(Cl)c(Cl)c1 + Cl (hydrogen chloride)", "type": "chlorination of the aromatic ring", "heat_of_reaction_kcal_per_mol": -27.0}
{"reaction": "CC(=O)C1C(=O)NC(=O)C1c1ccc(Cl)cc1 + NO (hydroxylamine) -> CC(=NO)C1C(=O)NC(=O)C1c1ccc(Cl)cc1 + O (water)", "type": "oxime formation", "heat_of_reaction_kcal_per_mol": -10.0}
{"reaction": "CC(=O)C1C(=O)NC(=O)C1c1ccc(Cl)cc1 + O[N+](=O)[O-] (nitric acid) -> CC(=O)C1C(=O)NC(=O)C1c1ccc(Cl)cc1[N+](=O)[O-] + O (water)", "type": "nitration of the aromatic ring with nitric acid", "heat_of_reaction_kcal_per_mol": -28.4}
{"reaction": "CC(=O)C1C(=O)NC(=O)C1c1ccc(Cl)cc1 + O[N+](=O)[O-] (nitric acid) -> CC(=O)C1C(=O)NC(=O)C1c1ccc(Cl)c([N+](=O)[O-])c1 + O (water)", "type": "nitration of the aromatic ring with nitric acid", "heat_of_reaction_kcal_per_mol": -22.8}
{"reaction": "CC(=O)C1C(=O)NC(=O)C1c1ccc(Cl)cc1 + [H][H] (hydrogen) -> CC(O)C1C(=O)NC(=O)C1c1ccc(Cl)cc1", "type": "hydrogenation of the C=O bond", "heat_of_reaction_kcal_per_mol": -15.9}
{"reaction": "CC(=O)C1C(=O)NC(=O)C1c1ccc(Cl)cc1 + CN (methylamine) -> CN=C(C)C1C(=O)NC(=O)C1c1ccc(Cl)cc1 + O (water)", "type": "imine formation with methylamine", "heat_of_reaction_kcal_per_mol": -1.5}
{"reaction": "CC(=O)C1C(=O)NC(=O)C1c1ccc(Cl)cc1 + ClCl (chlorine) -> CC(=O)C1(Cl)C(=O)NC(=O)C1c1ccc(Cl)cc1 + Cl (hydrogen chloride)", "type": "chlorination of a saturated carbon", "heat_of_reaction_kcal_per_mol": -24.1}
{"reaction": "CC(=O)C1C(=O)NC(=O)C1c1ccccc1 + O[N+](=O)[O-] (nitric acid) -> CC(=O)C1C(=O)NC(=O)C1c1ccccc1[N+](=O)[O-] + O (water)", "type": "nitration of the aromatic ring with nitric acid", "heat_of_reaction_kcal_per_mol": -29.8}
{"reaction": "CC(=O)C1C(=O)NC(=O)C1c1ccccc1 + CO (methanol) -> COC(C)(O)C1C(=O)NC(=O)C1c1ccccc1", "type": "addition of methanol to the carbonyl group", "heat_of_reaction_kcal_per_mol": -12.6}
{"reaction": "CC(=O)C1C(=O)NC(=O)C1c1ccccc1 + ClCl (chlorine) -> CC(=O)C1(Cl)C(=O)NC(=O)C1c1ccccc1 + Cl (hydrogen chloride)", "type": "chlorination of a saturated carbon", "heat_of_reaction_kcal_per_mol": -24.0}
{"reaction": "CC(=O)C1C(=O)NC(=O)C1c1ccccc1 + NO (hydroxylamine) -> CC(=NO)C1C(=O)NC(=O)C1c1ccccc1 + O (water)", "type": "oxime formation", "heat_of_reaction_kcal_per_mol": -9.9}
{"reaction": "CC(=O)C1C(=O)NC(=O)C1c1ccccc1 + ClCl (chlorine) -> CC(=O)C1C(=O)NC(=O)C1c1ccc(Cl)cc1 + Cl (hydrogen chloride)", "type": "chlorination of the aromatic ring", "heat_of_reaction_kcal_per_mol": -29.1}
{"reaction": "CC(=O)C1C(=O)NC(=O)C1c1ccccc1 + [H][H] (hydrogen) -> CC(O)C1C(=O)NC(=O)C1c1ccccc1", "type": "hydrogenation of the C=O bond", "heat_of_reaction_kcal_per_mol": -16.1}
{"reaction": "CC(=O)C1C(=O)NC(=O)C1c1ccccc1 + CN (methylamine) -> CN=C(C)C1C(=O)NC(=O)C1c1ccccc1 + O (water)", "type": "imine formation with methylamine", "heat_of_reaction_kcal_per_mol": -1.3}
{"reaction": "CC(=O)C1C(=O)NC(=O)C1c1ccccc1 + O[N+](=O)[O-] (nitric acid) -> CC(=O)C1C(=O)NC(=O)C1c1ccc([N+](=O)[O-])cc1 + O (water)", "type": "nitration of the aromatic ring with nitric acid", "heat_of_reaction_kcal_per_mol": -29.9}
{"reaction": "CC(=O)C1CC(=O)NC1=O + C (methane) -> CC (ethane) + O=CC1CC(=O)NC1=O", "type": "exchange of groups with methane", "heat_of_reaction_kcal_per_mol": 11.2}
{"reaction": "CC(=O)C1CC(=O)NC1=O + [H][H] (hydrogen) -> CC(O)C1CC(=O)NC1=O", "type": "hydrogenation of the C=O bond", "heat_of_reaction_kcal_per_mol": -16.2}
{"reaction": "CC(=O)C1CC(=O)NC1=O + NO (hydroxylamine) -> CC(=NO)C1CC(=O)NC1=O + O (water)", "type": "oxime formation", "heat_of_reaction_kcal_per_mol": -9.7}
{"reaction": "CC(=O)C1CC(=O)NC1=O + O (water) -> CC(O)(O)C1CC(=O)NC1=O", "type": "hydration of the carbonyl group", "heat_of_reaction_kcal_per_mol": -8.7}
{"reaction": "CC(=O)C1CC(=O)NC1=O + CN (methylamine) -> CN=C(C)C1CC(=O)NC1=O + O (water)", "type": "imine formation with methylamine", "heat_of_reaction_kcal_per_mol": -1.0}
{"reaction": "CC(=O)C1CC(=O)NC1=O + ClCl (chlorine) -> CC(=O)C1C(=O)NC(=O)C1Cl + Cl (hydrogen chloride)", "type": "chlorination of a saturated carbon", "heat_of_reaction_kcal_per_mol": -24.1}
{"reaction": "CC(=O)C1CC(=O)NC1=O + ClCl (chlorine) -> O=C1CC(C(=O)CCl)C(=O)N1 + Cl (hydrogen chloride)", "type": "chlorination of a saturated carbon", "heat_of_reaction_kcal_per_mol": -24.4}
{"reaction": "CC(=O)C1CC(=O)NC1=O + CO (methanol) -> COC(C)(O)C1CC(=O)NC1=O", "type": "addition of methanol to the carbonyl group", "heat_of_reaction_kcal_per_mol": -12.5}
{"reaction": "CC(=O)CC1C(=O)NC(=O)C1OC(F)(F)F + ClCl (chlorine) -> CC(=O)CC1(Cl)C(=O)NC(=O)C1OC(F)(F)F + Cl (hydrogen chloride)", "type": "chlorination of a saturated carbon", "heat_of_reaction_kcal_per_mol": -24.4}
{"reaction": "CC(=O)CC1C(=O)NC(=O)C1OC(F)(F)F + C#N (hydrogen cyanide) -> CC(O)(C#N)CC1C(=O)NC(=O)C1OC(F)(F)F", "type": "addition of hydrogen cyanide to the carbonyl group", "heat_of_reaction_kcal_per_mol": -6.6}
{"reaction": "CC(=O)CC1C(=O)NC(=O)C1OC(F)(F)F + CN (methylamine) -> CN=C(C)CC1C(=O)NC(=O)C1OC(F)(F)F + O (water)", "type": "imine formation with methylamine", "heat_of_reaction_kcal_per_mol": -1.9}
{"reaction": "CC(=O)CC1C(=O)NC(=O)C1OC(F)(F)F + CO (methanol) -> COC(C)(O)CC1C(=O)NC(=O)C1OC(F)(F)F", "type": "addition of methanol to the carbonyl group", "heat_of_reaction_kcal_per_mol": -7.4}
{"reaction": "CC(=O)CC1C(=O)NC(=O)C1OC(F)(F)F + NO (hydroxylamine) -> CC(CC1C(=O)NC(=O)C1OC(F)(F)F)=NO + O (water)", "type": "oxime formation", "heat_of_reaction_kcal_per_mol": -10.2}
{"reaction": "CC(=O)CC1C(=O)NC(=O)C1OC(F)(F)F + ClCl (chlorine) -> O=C(CCl)CC1C(=O)NC(=O)C1OC(F)(F)F + Cl (hydrogen chloride)", "type": "chlorination of a saturated carbon", "heat_of_reaction_kcal_per_mol": -24.1}
{"reaction": "CC(=O)CC1C(=O)NC(=O)C1OC(F)(F)F + [H][H] (hydrogen) -> CC(O)CC1C(=O)NC(=O)C1OC(F)(F)F", "type": "hydrogenation of the C=O bond", "heat_of_reaction_kcal_per_mol": -13.3}
{"reaction": "CC(=O)CC1C(=O)NC(=O)C1OC(F)(F)F + O (water) -> CC(O)(O)CC1C(=O)NC(=O)C1OC(F)(F)F", "type": "hydration of the carbonyl group", "heat_of_reaction_kcal_per_mol": -4.9}
{"reaction": "CC(=O)CC1C(=O)NC(=O)C1c1cccs1 + ClCl (chlorine) -> CC(=O)CC1C(=O)NC(=O)C1c1ccc(Cl)s1 + Cl (hydrogen chloride)", "type": "chlorination of the aromatic ring", "heat_of_reaction_kcal_per_mol": -25.1}
{"reaction": "CC(=O)CC1C(=O)NC(=O)C1c1cccs1 + ClCl (chlorine) -> CC(=O)CC1C(=O)NC(=O)C1c1sccc1Cl + Cl (hydrogen chloride)", "type": "chlorination of the aromatic ring", "heat_of_reaction_kcal_per_mol": -28.8}
{"reaction": "CC(=O)CC1C(=O)NC(=O)C1c1cccs1 + C (methane) -> CC=O (acetaldehyde) + CCC1C(=O)NC(=O)C1c1cccs1", "type": "exchange of groups with methane", "heat_of_reaction_kcal_per_mol": 11.1}
{"reaction": "CC(=O)CC1C(=O)NC(=O)C1c1cccs1 + O[N+](=O)[O-] (nitric acid) -> CC(=O)CC1C(=O)NC(=O)C1c1sccc1[N+](=O)[O-] + O (water)", "type": "nitration of the aromatic ring with nitric acid", "heat_of_reaction_kcal_per_mol": -29.6}
{"reaction": "CC(=O)CC1C(=O)NC(=O)C1c1cccs1 + ClCl (chlorine) -> CC(=O)C(Cl)C1C(=O)NC(=O)C1c1cccs1 + Cl (hydrogen chloride)", "type": "chlorination of a saturated carbon", "heat_of_reaction_kcal_per_mol": -26.0}
{"reaction": "CC(=O)CC1C(=O)NC(=O)C1c1cccs1 + CO (methanol) -> COC(C)(O)CC1C(=O)NC(=O)C1c1cccs1", "type": "addition of methanol to the carbonyl group", "heat_of_reaction_kcal_per_mol": -9.6}
{"reaction": "CC(=O)CC1C(=O)NC(=O)C1c1cccs1 + [H][H] (hydrogen) -> CC(O)CC1C(=O)NC(=O)C1c1cccs1", "type": "hydrogenation of the C=O bond", "heat_of_reaction_kcal_per_mol": -13.3}
{"reaction": "CC(=O)CC1C(=O)NC(=O)C1c1cccs1 + O[N+](=O)[O-] (nitric acid) -> CC(=O)CC1C(=O)NC(=O)C1c1ccc([N+](=O)[O-])s1 + O (water)", "type": "nitration of the aromatic ring with nitric acid", "heat_of_reaction_kcal_per_mol": -25.9}